Calculated isomers (isolated molecules, 298.15 K)

C11H12N2O3 (±1.1 kJ/mol):

isomer: ΔH relative to the lowest isomer listed (kJ/mol)
Nc1ccc(CC(=O)O/N=C/[C@@H]2CO2)cc1: 0
Nc1ccc(CC(=O)O/N=C\[C@@H]2CO2)cc1: 3

C7H14 (±1.4 kJ/mol):

C1CCCCCC1: 0
C=C(C)C(C)(C)C: 31
C=CC(C)(C)CC: 39
CC/C=C/CCC: 44
C=C[C@@H](C)CCC: 46
C=CC[C@@H](C)CC: 47
CC[C@@H]1CC[C@H]1C: 57
CC(C)CC1CC1: 71

C9H10O (±1.9 kJ/mol):

Cc1ccc(CC=O)cc1: 0
C=C(C)Oc1ccccc1: 58
C#CCCC(=C=O)C(=C)C: 273
C#CCC(=C=O)CCC=C: 309
C#CC(=C=O)CC1CCC1: 314
C#CCC(=C=O)CC1CC1: 334

C13H15BrN6O2S (±1.4 kJ/mol):

COc1cc(C[C@@](C)(O)c2nnc3c(n2)[C@@](N)(Br)CS3)cnn1: 0
COc1cc(C[C@@](C)(O)c2nnc3c(n2)[C@](N)(Br)CS3)cnn1: 5

C14H27N3O (±1.2 kJ/mol):

N[C@@H]1CCC[C@@H](NC[C@]23CCN[C@H]2COCC3)C1: 0
N[C@@H]1CCC[C@@H](NC[C@@]23CCN[C@@H]2COCC3)C1: 16
N[C@@H]1CCC[C@@H](NC[C@@]23CCN[C@H]2COCC3)C1: 19
N[C@@H]1CCC[C@@H](NC[C@]23CCN[C@@H]2COCC3)C1: 21

C6H7F2NS (±0.8 kJ/mol):

N#C[C@@H]1CCS[C@H]1C(F)F: 0
N#C[C@@H]1CCS[C@@H]1C(F)F: 1